# Bond lengths and angles of C[C@@H](c1ccc(N)nc1C(F)F)[C@H]1c2ncsc2O[C@H]1P(C)C (computed, isolated molecules, atoms numbered as in the SMILES, hydrogens last)

bond: length (Å)
C1-C2: 1.528
C2-C3: 1.516
C3:C4: 1.402
C4:C5: 1.377
C5:C6: 1.400
C6-N7: 1.381
C6:N8: 1.329
N8:C9: 1.340
C9-C10: 1.504
C10-F11: 1.363
C10-F12: 1.367
C2-C13: 1.550
C13-C14: 1.505
C14:N15: 1.369
N15:C16: 1.302
C16:S17: 1.748
S17:C18: 1.708
C18-O19: 1.348
O19-C20: 1.477
C20-P21: 1.856
P21-C22: 1.836
P21-C23: 1.836
C9:C3: 1.393
C20-C13: 1.562
C18:C14: 1.354

angle: value (degrees)
C1-C2-C3: 111.8
C1-C2-C13: 112.5
C3-C2-C13: 110.6
C2-C3-C4: 121.3
C2-C3-C9: 123.5
C4-C3-C9: 115.2
C3-C4-C5: 121.0
C4-C5-C6: 118.6
C5-C6-N7: 121.4
C5-C6-N8: 121.9
N7-C6-N8: 116.7
C6-N8-C9: 118.4
N8-C9-C10: 111.5
N8-C9-C3: 124.9